Computed enthalpies of homolysis (isolated molecules, 298.15 K, some bonds left out, from a machine-learned potential, ±0.5 kcal/mol)

C=CCCC(C#N)C#N

bond: radicals formed, enthalpy of homolysis (kcal/mol)
C-C: [CH2]CC=C + N#C[CH]C#N, 79.5
C-C: [CH2]C=C (allyl radical) + [CH2]C(C#N)C#N, 79.5
C-H: C=CCC[C](C#N)C#N + [H] (hydrogen atom), 86.1
C-H: C=C[CH]CC(C#N)C#N + [H] (hydrogen atom), 86.9
C-C: [CH]=C (vinyl radical) + [CH2]CC(C#N)C#N, 101.9
C-C: C=CCC[CH]C#N + [C]#N, 106.1
C-H: C=[C]CCC(C#N)C#N + [H] (hydrogen atom), 108.2
C-H: [CH]=CCCC(C#N)C#N + [H] (hydrogen atom), 111.7

C=CCCC(C#N)C(C)(C)C

C-C: [CH2]C=C (allyl radical) + [CH2]C(C#N)C(C)(C)C, 76.0
C-C: C=CCC[CH]C#N + C[C](C)C (tert-butyl radical), 79.4
C-C: [CH2]CC=C + CC(C)(C)[CH]C#N, 82.2
C-H: C=C[CH]CC(C#N)C(C)(C)C + [H] (hydrogen atom), 86.0
C-C: C=CCCC(C#N)[C](C)C + [CH3] (methyl radical), 87.7
C-H: C=CCC[C](C#N)C(C)(C)C + [H] (hydrogen atom), 91.8
C-H: C=CC[CH]C(C#N)C(C)(C)C + [H] (hydrogen atom), 100.0
C-C: [CH]=C (vinyl radical) + [CH2]CC(C#N)C(C)(C)C, 101.3
C-H: [CH2]C(C)(C)C(C#N)CCC=C + [H] (hydrogen atom), 102.2
C-H: C=[C]CCC(C#N)C(C)(C)C + [H] (hydrogen atom), 107.8
C-H: [CH]=CCCC(C#N)C(C)(C)C + [H] (hydrogen atom), 111.6
C-C: C=CCC[CH]C(C)(C)C + [C]#N, 121.3

C=CCCC(C#N)C1CC1

C-C: [CH2]C=C (allyl radical) + [CH2]C(C#N)C1CC1, 77.5
C-C: [CH2]CC=C + N#C[CH]C1CC1, 79.6
C-H: C=C[CH]CC(C#N)C1CC1 + [H] (hydrogen atom), 85.7
C-H: C=CCC[C](C#N)C1CC1 + [H] (hydrogen atom), 88.5
C-C: C=CCC[CH]C#N + [CH]1CC1, 91.5
C-H: C=CC[CH]C(C#N)C1CC1 + [H] (hydrogen atom), 100.8
C-C: [CH]=C (vinyl radical) + [CH2]CC(C#N)C1CC1, 101.1
C-H: C=CCCC(C#N)[C]1CC1 + [H] (hydrogen atom), 107.3
C-H: C=[C]CCC(C#N)C1CC1 + [H] (hydrogen atom), 107.8
C-H: C=CCCC(C#N)C1[CH]C1 + [H] (hydrogen atom), 109.3
C-H: [CH]=CCCC(C#N)C1CC1 + [H] (hydrogen atom), 111.6
C-C: C=CCC[CH]C1CC1 + [C]#N, 118.8

C=CCCC(C#N)P(C)C

C-P: C=CCC[CH]C#N + C[P]C, 67.1
C-C: [CH2]C=C (allyl radical) + [CH2]C(C#N)P(C)C, 75.6
C-P: C=CCCC(C#N)[P]C + [CH3] (methyl radical), 76.0
C-C: [CH2]CC=C + CP(C)[CH]C#N, 79.7
C-H: C=C[CH]CC(C#N)P(C)C + [H] (hydrogen atom), 86.4
C-H: C=CCC[C](C#N)P(C)C + [H] (hydrogen atom), 89.1
C-H: [CH2]P(C)C(C#N)CCC=C + [H] (hydrogen atom), 98.9
C-H: C=CC[CH]C(C#N)P(C)C + [H] (hydrogen atom), 99.1
C-C: [CH]=C (vinyl radical) + [CH2]CC(C#N)P(C)C, 101.5
C-H: C=[C]CCC(C#N)P(C)C + [H] (hydrogen atom), 107.9
C-H: [CH]=CCCC(C#N)P(C)C + [H] (hydrogen atom), 111.5
C-C: C=CCC[CH]P(C)C + [C]#N, 118.4

C=CCCC(C)C#N

C-C: [CH2]C=C (allyl radical) + [CH2]C(C)C#N, 77.2
C-C: [CH2]CC=C + C[CH]C#N, 82.4
C-C: C=CCC[CH]C#N + [CH3] (methyl radical), 82.8
C-H: C=C[CH]CC(C)C#N + [H] (hydrogen atom), 86.3
C-H: C=CCC[C](C)C#N + [H] (hydrogen atom), 90.6
C-H: C=CC[CH]C(C)C#N + [H] (hydrogen atom), 100.8
C-C: [CH]=C (vinyl radical) + [CH2]CC(C)C#N, 101.1
C-H: [CH2]C(C#N)CCC=C + [H] (hydrogen atom), 103.5
C-H: C=[C]CCC(C)C#N + [H] (hydrogen atom), 107.8
C-H: [CH]=CCCC(C)C#N + [H] (hydrogen atom), 111.6
C-C: C=CCC[CH]C + [C]#N, 120.4

CC#CC(C#N)CC

C-C: CC#C[CH]C#N + [CH2]C (ethyl radical), 72.1
C-H: CC#C[C](C#N)CC + [H] (hydrogen atom), 81.5
C-H: [CH2]C#CC(C#N)CC + [H] (hydrogen atom), 91.7
C-C: [CH2]C(C#N)C#CC + [CH3] (methyl radical), 92.9
C-H: CC#CC(C#N)[CH]C + [H] (hydrogen atom), 100.9
C-H: [CH2]CC(C#N)C#CC + [H] (hydrogen atom), 102.0
C-C: CC#C[CH]CC + [C]#N, 106.1
C-C: [C]#CC + CC[CH]C#N, 112.8
C-C: [CH3] (methyl radical) + [C]#CC(C#N)CC, 127.0

CC#CCC(C#N)C(F)(F)F

C-C: [CH2]C#CC + N#C[CH]C(F)(F)F, 73.8
C-C: CC#CC[CH]C#N + F[C](F)F, 87.9
C-H: CC#C[CH]C(C#N)C(F)(F)F + [H] (hydrogen atom), 89.8
C-H: [CH2]C#CCC(C#N)C(F)(F)F + [H] (hydrogen atom), 91.9
C-H: CC#CC[C](C#N)C(F)(F)F + [H] (hydrogen atom), 94.2
C-C: CC#CC[CH]C(F)(F)F + [C]#N, 116.2
C-C: [C]#CC + [CH2]C(C#N)C(F)(F)F, 125.2
C-F: CC#CCC(C#N)[C](F)F + [F] (fluorine atom), 126.6
C-C: [CH3] (methyl radical) + [C]#CCC(C#N)C(F)(F)F, 127.2

CC#CCC(C#N)CC(=O)O

C-C: [CH2]C#CC + N#C[CH]CC(=O)O, 71.0
C-C: CC#CC[CH]C#N + [CH2]C(=O)O, 79.1
C-H: CC#C[CH]C(C#N)CC(=O)O + [H] (hydrogen atom), 90.3
C-H: [CH2]C#CCC(C#N)CC(=O)O + [H] (hydrogen atom), 91.4
C-H: CC#CC[C](C#N)CC(=O)O + [H] (hydrogen atom), 92.0
C-C: [CH2]C(C#N)CC#CC + O=[C]O, 93.8
C-H: CC#CCC(C#N)[CH]C(=O)O + [H] (hydrogen atom), 96.5
C-O: CC#CCC(C#N)C[C]=O + [OH] (hydroxyl radical), 110.2
O-H: CC#CCC(C#N)CC([O])=O + [H] (hydrogen atom), 111.2
C-C: CC#CC[CH]CC(=O)O + [C]#N, 119.9
C-C: [C]#CC + [CH2]C(C#N)CC(=O)O, 125.8
C-C: [CH3] (methyl radical) + [C]#CCC(C#N)CC(=O)O, 126.4